**Calculated conformers of COC(=O)[C@H]1[C@@H](S)[C@@H](F)SCN1C(N)=O (gas phase, atoms numbered as in the SMILES, hydrogens last, ±0.004 eV)**

{"conformer": "1", "shape": "C1-O2-C3-O4 1°; O2-C3-C5-C6 -145°; C5-C6-S7-H21 58°; C11-N12-C13-N14 8°; N12-C13-N14-H25 -42°", "delta_e_ev": 0.000}
{"conformer": "2", "shape": "C1-O2-C3-O4 -1°; O2-C3-C5-C6 149°; C5-C6-S7-H21 76°; C11-N12-C13-N14 173°; N12-C13-N14-H25 -172°", "delta_e_ev": 0.009}
{"conformer": "3", "shape": "C1-O2-C3-O4 5°; O2-C3-C5-C6 54°; C5-C6-S7-H21 -146°; C11-N12-C13-N14 10°; N12-C13-N14-H25 -41°", "delta_e_ev": 0.020}
{"conformer": "4", "shape": "C1-O2-C3-O4 0°; O2-C3-C5-C6 -140°; C5-C6-S7-H21 -145°; C11-N12-C13-N14 7°; N12-C13-N14-H25 -42°", "delta_e_ev": 0.086}
{"conformer": "5", "shape": "C1-O2-C3-O4 6°; O2-C3-C5-C6 60°; C5-C6-S7-H21 67°; C11-N12-C13-N14 169°; N12-C13-N14-H25 34°; hydrogen bond N14-H···O4 1.88 Å", "delta_e_ev": 0.159}